Calculated isomers (isolated molecules, 298.15 K)

C8H10OS (±0.02 eV)

| isomer | ΔH relative to the lowest isomer listed (eV) |
| --- | --- |
| Cc1ccc([C@H](O)S)cc1 | 0.000 |
| O[C@H](S)Cc1ccccc1 | 0.008 |
| c1scc2c1CCOCC2 | 0.628 |
| CS[C@@H]1C=C[C@H](C=O)C=C1 | 1.226 |
| C=C/C=C(/C(=O)S)C1CC1 | 1.739 |

C2H7BO3Si (±0.007 eV)

| isomer | ΔH relative to the lowest isomer listed (eV) |
| --- | --- |
| OB(O)[C@H]1O[C@@H]1[SiH3] | 0.000 |
| OB(O)[C@H]1O[C@H]1[SiH3] | 0.065 |

C17H31NO3S (±0.04 eV)

| isomer | ΔH relative to the lowest isomer listed (eV) |
| --- | --- |
| CCO[C@@H]1CC[C@@](CO[C@H]2CCCCCS2)(NC(C)=O)CC1 | 0.000 |
| CO[C@H]1[C@H]2CC[C@@H]2CC[C@H](OC)[C@@H]1[C@@H]([C@H]1OCCS1)N(C)C | 2.841 |

C7H14N2 (±0.008 eV)

| isomer | ΔH relative to the lowest isomer listed (eV) |
| --- | --- |
| C=C[C@H]1CCC[C@@H](N)N1 | 0.000 |
| C=C[C@H]1CCC[C@H](N)N1 | 0.105 |

C7H15NO3S (±0.02 eV)

| isomer | ΔH relative to the lowest isomer listed (eV) |
| --- | --- |
| CCCN(C)C(=O)CS(C)(=O)=O | 0.000 |
| CCCC(=O)N(C)CS(C)(=O)=O | 0.006 |
| C[C@H]1CC[C@@H](O)N[C@H]1S(C)(=O)=O | 0.074 |
| CCOCO[C@]1(C)CO[C@H](N)S1 | 0.798 |
| CN(C)C[C@H](CC=O)S(C)(=O)=O | 1.025 |

C17H22O (±0.012 eV)

| isomer | ΔH relative to the lowest isomer listed (eV) |
| --- | --- |
| COc1ccc(/C=C/C=C/C=C/C(C)(C)C)cc1 | 0.000 |
| COc1ccc(/C=C/C=C\C=C\C(C)(C)C)cc1 | 0.055 |
| COc1ccc(/C=C/C=C/C=C\C(C)(C)C)cc1 | 0.168 |
| COc1ccc(/C=C/C=C\C=C/C(C)(C)C)cc1 | 0.241 |

C18H26N2O (±0.04 eV)

| isomer | ΔH relative to the lowest isomer listed (eV) |
| --- | --- |
| Cc1ccc2c(c1)CCC[C@H]2NC(=O)NC1CCCCC1 | 0.000 |
| O=C(Nc1cccnc1)[C@H]1CC[C@@H]2CCCCCC[C@H]2C1 | 0.974 |
| CN(C)[C@H]1CC[C@H]2[C@@H](CCC[C@@H]2C(=O)c2cccnc2)C1 | 1.560 |

C13H19FN2O2 (±0.03 eV)

| isomer | ΔH relative to the lowest isomer listed (eV) |
| --- | --- |
| Cn1nc(F)cc1CC(=O)C1(CCO)CCCC1 | 0.000 |
| CC[C@H]1[C@H](OC)[C@@H](OCc2ncccn2)C[C@H]1F | 0.254 |